Conformers, calculated (isolated molecules, atoms numbered as in the SMILES, hydrogens last, ±0.004 eV)

c1nc2c(CC[C@@]34CCCC[C@H]3OCCC4)nncc2[nH]1

| conformer | shape | ΔE (eV) |
| --- | --- | --- |
| 1 | C3-C4-C5-C6 -83°; C4-C5-C6-C7 -176°; C5-C6-C7-C8 71°; C6 on C7 axial; C16 on C7 equatorial; O13 on C12 equatorial; C6 on C7 axial; C8 on C7 equatorial; C11 on C12 equatorial | 0.000 |
| 2 | C3-C4-C5-C6 119°; C4-C5-C6-C7 -67°; C5-C6-C7-C8 77°; C6 on C7 axial; C16 on C7 equatorial; O13 on C12 equatorial; C6 on C7 axial; C8 on C7 equatorial; C11 on C12 equatorial | 0.016 |
| 3 | C3-C4-C5-C6 66°; C4-C5-C6-C7 66°; C5-C6-C7-C8 47°; C6 on C7 axial; C16 on C7 equatorial; O13 on C12 equatorial; C6 on C7 axial; C8 on C7 equatorial; C11 on C12 equatorial | 0.037 |
| 4 | C3-C4-C5-C6 -122°; C4-C5-C6-C7 69°; C5-C6-C7-C8 50°; C6 on C7 axial; C16 on C7 equatorial; O13 on C12 equatorial; C6 on C7 axial; C8 on C7 equatorial; C11 on C12 equatorial | 0.052 |

C#C[C@@H]([C@@H]1[C@H](C(=O)OC)N[C@@H]2OCC[C@]12S(C)(=O)=O)n1cnnn1

| conformer | shape | ΔE (eV) |
| --- | --- | --- |
| 1 | C2-C3-C4-C5 -40°; C4-C5-C6-O7 10°; C5-C6-O8-C9 177°; C14-C15-S16-C17 -179°; C2-C3-N20-C21 108° | 0.000 |
| 2 | C2-C3-C4-C5 -50°; C4-C5-C6-O7 11°; C5-C6-O8-C9 177°; C14-C15-S16-C17 -38°; C2-C3-N20-C21 -60° | 0.073 |
| 3 | C2-C3-C4-C5 -38°; C4-C5-C6-O7 -173°; C5-C6-O8-C9 -179°; C14-C15-S16-C17 -180°; C2-C3-N20-C21 109° | 0.110 |
| 4 | C2-C3-C4-C5 -50°; C4-C5-C6-O7 -173°; C5-C6-O8-C9 -177°; C14-C15-S16-C17 164°; C2-C3-N20-C21 -43° | 0.142 |

C#C[C@@H]([C@H]1[C@@H](C(=O)OC)N[C@@H]2OCC[C@@]12S(C)(=O)=O)n1cnnn1

| conformer | shape | ΔE (eV) |
| --- | --- | --- |
| 1 | C2-C3-C4-C5 177°; C4-C5-C6-O7 54°; C5-C6-O8-C9 -178°; C14-C15-S16-C17 -47°; C2-C3-N20-C21 98°; hydrogen bond N10-H···O18 2.15 Å | 0.000 |
| 2 | C2-C3-C4-C5 179°; C4-C5-C6-O7 72°; C5-C6-O8-C9 -177°; C14-C15-S16-C17 -91°; C2-C3-N20-C21 100° | 0.051 |
| 3 | C2-C3-C4-C5 -62°; C4-C5-C6-O7 121°; C5-C6-O8-C9 180°; C14-C15-S16-C17 -81°; C2-C3-N20-C21 -128°; hydrogen bond N10-H···O7 2.22 Å | 0.057 |
| 4 | C2-C3-C4-C5 179°; C4-C5-C6-O7 63°; C5-C6-O8-C9 -179°; C14-C15-S16-C17 77°; C2-C3-N20-C21 -76°; hydrogen bond N10-H···O18 2.23 Å | 0.107 |
| 5 | C2-C3-C4-C5 178°; C4-C5-C6-O7 -102°; C5-C6-O8-C9 178°; C14-C15-S16-C17 -91°; C2-C3-N20-C21 -69° | 0.113 |

CS/C=C/c1cccs1

| conformer | shape | ΔE (eV) |
| --- | --- | --- |
| 1 | C1-S2-C3-C4 146°; C3-C4-C5-C6 174° | 0.000 |
| 2 | C1-S2-C3-C4 -179°; C3-C4-C5-C6 -179° | 0.016 |
| 3 | C1-S2-C3-C4 -147°; C3-C4-C5-C6 19° | 0.045 |